Conformers of C#CCc1cc(OC)n[nH]1, calculated (gas phase, atoms numbered as in the SMILES, hydrogens last, from a machine-learned potential, ±0.004 eV)

{"conformer": "1", "shape": "C2-C3-C4-C5 -178°; C5-C6-O7-C8 179°", "delta_e_ev": 0.000}
{"conformer": "2", "shape": "C2-C3-C4-C5 -179°; C5-C6-O7-C8 -2°", "delta_e_ev": 0.119}